# Calculated heats of reaction (gas phase, 298.15 K, ±0.5 kcal/mol)

reaction                                                          reaction enthalpy (kcal/mol)
O=CC1CCCO1 + water, O → OC(O)C1CCCO1                              -10.0
O=CC1CCCO1 + hydroxylamine, NO → ON=CC1CCCO1 + water, O           -13.2
OC1CCCO1 + chlorine, ClCl → OC1CCC(Cl)O1 + hydrogen chloride, Cl  -34.0
OC1CCCO1 → O=C1CCCO1 + hydrogen, [H][H]                           3.9
SC1CCCO1 + chlorine, ClCl → SC1CCC(Cl)O1 + hydrogen chloride, Cl  -33.7
SC1CCCO1 + chlorine, ClCl → SC1(Cl)CCCO1 + hydrogen chloride, Cl  -30.9